Calculated isomers (isolated molecules, 298.15 K)

C10H13ClO2S (±0.6 kcal/mol)

isomer: enthalpy above the lowest of these (kcal/mol)
CSCOCOCc1ccc(Cl)cc1: 18.3
CO[C@](O)(CSC)c1ccc(Cl)cc1: 2.3
CS(=O)(=O)C[C@H](Cl)Cc1ccccc1: 0.7
CS(=O)(=O)CC[C@H](Cl)c1ccccc1: 0.0

C7H11NO5S (±0.2 kcal/mol)

CC(=O)N[C@H]1C[C@@H](S(C)(=O)=O)OC1=O: 0.5
CC(=O)N[C@H]1C[C@H](S(C)(=O)=O)OC1=O: 0.0

C14H16O2 (±0.3 kcal/mol)

CC(=O)C/C=C(\Oc1ccccc1)C1CC1: 0.0
CC(=O)C/C=C(/Oc1ccccc1)C1CC1: 1.3

C13H14O (±0.2 kcal/mol)

C=C/C=C\C(=O)Cc1ccc(C)cc1: 1.7
C=C/C=C/C(=O)Cc1ccc(C)cc1: 0.0